Calculated positions (Å), relaxed positions (Å), forces (kcal/mol/Å, ±0.2) and work on the way back, half of force times distance (kcal/mol), distorted molecules. Atoms in the order of the SMILES, hydrogens last

# C=CCC[C@](O)(C#N)c1ccc(F)cc1

atom  x (Å)   y (Å)   z (Å)   x0 (Å)  y0 (Å)  z0 (Å)  Fx (kcal/mol/Å)  Fy (kcal/mol/Å)  Fz (kcal/mol/Å)  work (kcal/mol)
C1    -0.031  -3.763  1.522   -0.023  -3.746  1.493   20.3             34.5             -55.9            1.2
C2    0.863   -3.055  0.765   0.872   -3.060  0.780   -23.6            -28.2            32.5             0.2
C3    0.574   -2.476  -0.574  0.600   -2.472  -0.571  10.5             -3.0             -8.5             0.1
C4    0.711   -0.961  -0.624  0.693   -0.945  -0.623  -13.1            19.9             -4.8             0.3
C5    -0.368  -0.192  0.211   -0.359  -0.194  0.216   11.2             -5.1             -13.0            0.0
O6    -0.145  -0.347  1.573   -0.154  -0.374  1.600   -1.2             -40.0            22.8             0.9
C7    -1.709  -0.689  -0.187  -1.707  -0.699  -0.155  16.0             1.3              13.0             0.2
N8    -2.723  -1.179  -0.416  -2.732  -1.138  -0.465  -17.7            -6.7             -7.4             0.1
C9    -0.290  1.277   -0.056  -0.276  1.294   -0.077  3.5              33.5             -21.9            0.5
C10   0.395   2.147   0.795   0.401   2.137   0.798   13.7             -24.8            28.7             0.2
C11   0.570   3.481   0.512   0.538   3.490   0.507   -28.5            3.8              -39.7            0.6
C12   0.004   3.971   -0.677  -0.008  3.974   -0.666  6.1              27.9             7.8              0.0
F13   0.109   5.333   -0.929  0.118   5.280   -0.951  -1.4             -35.7            4.5              0.9
C14   -0.687  3.178   -1.574  -0.689  3.162   -1.556  7.5              -13.0            17.0             0.2
C15   -0.816  1.817   -1.238  -0.821  1.813   -1.250  4.9              6.4              3.8              0.0
H16   -1.006  -3.919  1.089   -1.024  -3.918  1.117   -6.7             -3.8             6.9              0.2
H17   0.237   -4.165  2.454   0.224   -4.159  2.461   3.7              -10.6            22.7             0.0
H18   1.857   -2.931  1.176   1.865   -2.901  1.188   3.1              4.6              -2.6             0.1
H19   1.292   -2.888  -1.289  1.329   -2.867  -1.281  2.8              0.9              1.3              0.1
H20   -0.395  -2.797  -0.961  -0.386  -2.790  -0.916  -3.2             2.8              6.2              0.1
H21   0.591   -0.614  -1.659  0.594   -0.617  -1.659  2.7              -3.6             3.4              0.0
H22   1.679   -0.582  -0.265  1.665   -0.599  -0.264  -4.8             -6.9             -1.1             0.1
H23   -0.076  -1.321  1.761   -0.110  -1.322  1.774   -2.6             29.2             -4.3             0.0
H24   0.823   1.754   1.734   0.810   1.736   1.712   -8.6             5.1              -15.9            0.2
H25   1.028   4.149   1.181   1.054   4.163   1.175   13.6             13.9             14.6             0.2
H26   -1.102  3.597   -2.472  -1.109  3.583   -2.457  -1.8             0.1              -2.5             0.0
H27   -1.333  1.156   -1.904  -1.367  1.170   -1.927  -6.5             -2.8             -7.8             0.2

Sum of the work: 6.6 kcal/mol. Energy above the relaxed shape: 6.7 kcal/mol

# COCCCc1ccccc1

atom  x (Å)   y (Å)   z (Å)   x0 (Å)  y0 (Å)  z0 (Å)  Fx (kcal/mol/Å)  Fy (kcal/mol/Å)  Fz (kcal/mol/Å)  work (kcal/mol)
C1    2.443   0.437   2.166   2.443   0.437   2.166   -73.0            40.1             3.5              0.0
O2    2.140   0.827   0.849   2.140   0.827   0.849   -1.9             1.2              -1.1             0.0
C3    0.911   1.522   0.788   0.911   1.522   0.788   0.9              0.1              -1.0             0.0
C4    0.607   1.846   -0.658  0.607   1.846   -0.658  0.0              0.7              0.4              0.0
C5    0.529   0.602   -1.549  0.529   0.602   -1.549  0.1              0.3              -0.5             0.0
C6    -0.511  -0.378  -1.081  -0.511  -0.378  -1.081  -0.4             0.1              -0.5             0.0
C7    -0.158  -1.479  -0.302  -0.158  -1.479  -0.302  -0.5             0.1              0.1              0.0
C8    -1.128  -2.359  0.169   -1.128  -2.359  0.169   -0.2             -0.4             0.3              0.0
C9    -2.469  -2.149  -0.135  -2.469  -2.149  -0.135  0.7              0.4              -0.3             0.0
C10   -2.832  -1.055  -0.914  -2.832  -1.055  -0.914  -0.4             -0.3             0.2              0.0
C11   -1.860  -0.179  -1.381  -1.860  -0.179  -1.381  0.4              -0.3             0.4              0.0
H12   3.321   -0.040  2.144   3.397   -0.082  2.142   77.4             -42.1            -2.2             3.8
H13   1.675   -0.234  2.563   1.675   -0.234  2.563   -1.5             0.6              0.4              0.0
H14   2.522   1.305   2.828   2.522   1.305   2.828   -1.4             0.3              0.0              0.0
H15   0.973   2.442   1.380   0.973   2.442   1.380   0.0              -0.2             0.0              0.0
H16   0.115   0.900   1.215   0.115   0.900   1.215   -0.2             -0.1             0.3              0.0
H17   1.377   2.517   -1.042  1.377   2.517   -1.042  -0.3             -0.3             0.0              0.0
H18   -0.343  2.385   -0.692  -0.343  2.385   -0.692  0.2              -0.2             -0.1             0.0
H19   1.505   0.119   -1.564  1.505   0.119   -1.564  -0.1             0.0              0.1              0.0
H20   0.302   0.916   -2.569  0.302   0.916   -2.569  0.2              -0.2             0.2              0.0
H21   0.884   -1.638  -0.060  0.884   -1.638  -0.060  0.4              -0.1             0.0              0.0
H22   -0.836  -3.209  0.771   -0.836  -3.209  0.771   -0.1             0.2              -0.2             0.0
H23   -3.222  -2.833  0.228   -3.222  -2.833  0.228   -0.2             -0.2             0.1              0.0
H24   -3.872  -0.888  -1.159  -3.872  -0.888  -1.159  0.2              0.0              0.0              0.0
H25   -2.148  0.669   -1.991  -2.148  0.669   -1.991  -0.1             0.2              -0.2             0.0

Sum of the work: 3.8 kcal/mol. Energy above the relaxed shape: 3.6 kcal/mol

# CSCSCC(N)=O

atom  x (Å)   y (Å)   z (Å)   x0 (Å)  y0 (Å)  z0 (Å)  Fx (kcal/mol/Å)  Fy (kcal/mol/Å)  Fz (kcal/mol/Å)  work (kcal/mol)
C1    -1.864  -0.920  2.440   -1.862  -0.899  2.433   16.7             27.1             5.7              0.3
S2    -1.935  -0.901  0.656   -1.927  -0.943  0.636   -10.5            -29.5            -5.0             0.6
C3    -1.159  0.603   0.298   -1.118  0.624   0.287   30.4             37.3             14.1             0.9
S4    0.671   0.714   0.766   0.637   0.711   0.726   -18.5            -6.2             -14.6            0.6
C5    1.288   -0.482  -0.471  1.286   -0.474  -0.477  -10.1            10.8             -3.8             0.1
C6    1.181   0.069   -1.893  1.165   0.078   -1.879  -35.2            -4.6             3.3              0.3
N7    2.190   0.912   -2.242  2.177   0.903   -2.275  -49.8            -10.8            -84.4            1.8
O8    0.199   -0.194  -2.600  0.224   -0.198  -2.597  35.4             9.1              15.1             0.4
H9    -0.817  -0.824  2.800   -0.831  -0.818  2.770   -15.3            -1.2             -6.4             0.2
H10   -2.471  -0.090  2.831   -2.451  -0.070  2.820   4.8              -7.6             1.0              0.0
H11   -2.263  -1.855  2.760   -2.285  -1.835  2.790   -7.4             -13.9            5.6              0.0
H12   -1.601  1.443   0.868   -1.600  1.428   0.840   2.8              -8.1             -9.3             0.2
H13   -1.212  0.789   -0.772  -1.237  0.802   -0.780  -3.4             -0.4             0.7              0.0
H14   0.707   -1.392  -0.355  0.714   -1.396  -0.407  0.4              -1.6             -4.4             0.1
H15   2.311   -0.644  -0.206  2.322   -0.657  -0.197  15.0             -6.1             4.5              0.1
H16   2.048   1.460   -3.120  2.015   1.434   -3.112  5.6              -19.2            31.7             0.3
H17   2.756   1.280   -1.572  2.771   1.315   -1.580  39.0             24.8             46.1             0.5

Sum of the work: 6.5 kcal/mol. Energy above the relaxed shape: 6.5 kcal/mol

# C=C(CO)[C@H]1CO1

atom  x (Å)   y (Å)   z (Å)   x0 (Å)  y0 (Å)  z0 (Å)  Fx (kcal/mol/Å)  Fy (kcal/mol/Å)  Fz (kcal/mol/Å)  work (kcal/mol)
C1    -0.559  1.212   -1.396  -0.587  1.230   -1.508  -119.1           226.8            -279.5           19.4
C2    -0.314  0.364   -0.613  -0.311  0.387   -0.511  40.6             -198.0           238.6            10.0
C3    -1.354  -0.262  0.253   -1.390  -0.277  0.301   -110.4           11.3             31.9             2.7
O4    -1.662  -1.670  0.123   -1.448  -1.674  0.079   155.8            -16.9            22.4             16.2
C5    1.052   0.051   -0.180  1.097   0.058   -0.187  -24.6            107.4            -35.1            -0.1
C6    1.643   -0.115  1.156   1.568   -0.118  1.191   -8.6             42.7             57.0             1.3
O7    1.325   -1.113  0.252   1.340   -1.256  0.357   31.9             -182.4           50.2             15.9
H8    0.212   1.654   -2.109  0.197   1.682   -2.100  -23.8            -6.0             30.2             0.2
H9    -1.747  1.426   -1.762  -1.608  1.489   -1.749  80.3             -8.9             27.8             5.5
H10   -2.425  0.145   0.087   -2.357  0.127   0.010   41.2             2.4              -10.6            1.8
H11   -1.289  0.029   1.345   -1.249  -0.063  1.366   19.5             -11.6            -20.9            0.7
H12   -0.556  -2.014  0.328   -0.563  -2.013  0.246   -112.7           14.5             -21.8            1.3
H13   1.728   0.320   -0.878  1.831   0.361   -0.925  51.3             36.6             -57.2            4.7
H14   2.701   0.147   1.508   2.607   0.076   1.418   -33.9            -16.2            -29.4            3.5
H15   0.897   -0.049  1.961   0.873   -0.005  2.012   12.7             -1.8             -3.5             -0.3

Sum of the work: 82.8 kcal/mol. Energy above the relaxed shape: 82.7 kcal/mol

# C=C[C@H](COC)OC(=O)CC1CCC1

atom  x (Å)   y (Å)   z (Å)   x0 (Å)  y0 (Å)  z0 (Å)  Fx (kcal/mol/Å)  Fy (kcal/mol/Å)  Fz (kcal/mol/Å)  work (kcal/mol)
C1    -2.889  -3.362  1.441   -2.859  -3.343  1.367   92.2             72.4             -103.7           5.9
C2    -2.065  -2.732  0.499   -2.090  -2.769  0.445   -52.5            -65.7            21.1             1.3
C3    -1.591  -1.346  0.589   -1.596  -1.364  0.550   14.3             -46.6            -115.0           2.6
C4    -2.242  -0.467  -0.476  -2.252  -0.475  -0.502  -31.4            1.0              14.6             0.0
O5    -1.660  0.813   -0.486  -1.734  0.831   -0.529  -12.3            1.9              -7.8             0.6
C6    -2.188  1.655   0.519   -2.223  1.644   0.522   -14.1            -28.2            0.4              0.4
O7    -0.192  -1.406  0.275   -0.182  -1.374  0.285   27.8             21.8             20.6             0.6
C8    0.621   -0.585  1.031   0.582   -0.556  1.038   -101.6           25.5             57.1             2.6
O9    0.193   0.047   1.995   0.177   0.060   1.992   6.4              -23.3            -24.2            -0.2
C10   1.933   -0.443  0.571   1.981   -0.488  0.498   102.4            -42.7            -35.3            4.7
C11   2.032   0.341   -0.682  2.020   0.428   -0.716  36.1             114.9            26.0             4.3
C12   1.664   1.903   -0.506  1.672   1.921   -0.529  2.6              -12.6            -41.5            0.4
C13   2.737   2.273   -1.559  2.784   2.254   -1.549  70.7             -0.8             64.3             2.0
C14   3.389   0.861   -1.275  3.397   0.864   -1.263  -15.6            18.8             25.3             0.1
H15   -3.119  -2.789  2.232   -3.136  -2.816  2.270   -25.5            30.9             69.0             1.1
H16   -3.227  -4.291  1.238   -3.229  -4.350  1.244   -26.0            -63.2            -4.5             1.9
H17   -1.832  -3.298  -0.420  -1.810  -3.308  -0.453  1.5              9.5              11.3             -0.2
H18   -1.820  -1.007  1.468   -1.762  -0.974  1.552   -11.2            50.7             120.5            5.6
H19   -3.395  -0.429  -0.307  -3.333  -0.466  -0.327  41.8             0.0              -4.6             1.3
H20   -2.056  -0.945  -1.422  -2.062  -0.902  -1.487  1.1              2.2              -12.9            0.5
H21   -3.271  1.691   0.539   -3.316  1.688   0.497   -9.3             -0.1             -12.1            0.5
H22   -1.911  1.324   1.484   -1.889  1.288   1.497   12.9             -11.5            25.9             0.5
H23   -1.803  2.613   0.402   -1.823  2.641   0.358   15.6             37.2             -11.5            0.6
H24   2.707   -0.129  1.308   2.622   -0.093  1.286   -26.9            4.8              -5.8             1.3
H25   2.278   -1.426  0.261   2.317   -1.489  0.226   2.0              -13.4            3.5              0.4
H26   1.500   0.085   -1.495  1.411   0.007   -1.516  -53.5            -42.3            -52.9            4.6
H27   0.660   2.231   -0.759  0.653   2.226   -0.752  -3.8             -4.7             5.1              0.0
H28   1.966   2.287   0.419   1.939   2.257   0.473   5.3              6.9              36.4             0.8
H29   3.504   3.156   -1.380  3.402   3.129   -1.362  -43.6            -35.9            -5.5             2.7
H30   2.369   2.322   -2.519  2.388   2.309   -2.562  -19.1            3.8              -49.1            0.8
H31   3.873   0.391   -2.087  3.820   0.303   -2.093  4.2              -20.8            -22.5            0.9
H32   4.104   0.890   -0.469  4.130   0.920   -0.457  9.0              9.4              7.8              0.3

Sum of the work: 48.9 kcal/mol. Energy above the relaxed shape: 48.4 kcal/mol